Calculated conformers of CCOCO[C@H]1C[C@@H](SCC)NCO1 (isolated molecules, atoms numbered as in the SMILES, hydrogens last, machine-learned potential, ±0.4 kJ/mol):

| conformer | shape | ΔE (kJ/mol) |
| --- | --- | --- |
| 1 | C1-C2-O3-C4 -86°; C2-O3-C4-O5 -69°; O3-C4-O5-C6 -70°; C4-O5-C6-C7 168°; C7-C8-S9-C10 -163°; O5 on C6 axial; S9 on C8 axial | 0.00 |
| 2 | C1-C2-O3-C4 -83°; C2-O3-C4-O5 -66°; O3-C4-O5-C6 -57°; C4-O5-C6-C7 -35°; C7-C8-S9-C10 -172°; O5 on C6 equatorial; S9 on C8 equatorial | 5.10 |
| 3 | C1-C2-O3-C4 -85°; C2-O3-C4-O5 -70°; O3-C4-O5-C6 -69°; C4-O5-C6-C7 169°; C7-C8-S9-C10 58°; O5 on C6 equatorial; S9 on C8 equatorial | 5.50 |
| 4 | C1-C2-O3-C4 -179°; C2-O3-C4-O5 -69°; O3-C4-O5-C6 -74°; C4-O5-C6-C7 166°; C7-C8-S9-C10 -95° | 9.06 |
| 5 | C1-C2-O3-C4 -172°; C2-O3-C4-O5 -69°; O3-C4-O5-C6 -167°; C4-O5-C6-C7 173°; C7-C8-S9-C10 71°; O5 on C6 equatorial; S9 on C8 equatorial | 12.58 |